Calculated positions (Å), a relaxed molecule. Atoms in the order of the SMILES, hydrogens last

C=CC[C@@H]1CCOC1=O:

19
C=CC[C@@H]1CCOC1=O
C -2.23 -1.10 -1.29
C -1.37 -0.09 -1.24
C 0.11 -0.23 -1.44
C 0.91 0.17 -0.20
C 0.63 -0.59 1.08
C 1.01 0.43 2.15
O 0.71 1.71 1.56
C 0.67 1.61 0.21
O 0.47 2.55 -0.50
H -1.90 -2.11 -1.49
H -3.29 -0.95 -1.15
H -1.74 0.92 -1.05
H 0.35 -1.26 -1.71
H 0.43 0.42 -2.26
H 1.98 0.10 -0.44
H -0.43 -0.83 1.15
H 1.20 -1.52 1.18
H 0.43 0.35 3.06
H 2.07 0.40 2.39